## Calculated conformers (isolated molecules, atoms numbered as in the SMILES, hydrogens last, machine-learned potential, ±0.1 kcal/mol)

### N#Cc1ccc(C[C@@](N)(O)[C@@H]2CO2)cc1

| conformer | shape | energy above the lowest (kcal/mol) |
| --- | --- | --- |
| 1 | C5-C6-C7-C8 77°; C6-C7-C8-N9 175°; C7-C8-N9-H20 -176°; C7-C8-O10-H22 164°; C7-C8-C11-C12 -88°; hydrogen bond O10-H···O13 2.17 Å | 0.00 |
| 2 | C5-C6-C7-C8 -78°; C6-C7-C8-N9 -55°; C7-C8-N9-H20 66°; C7-C8-O10-H22 166°; C7-C8-C11-C12 -87°; hydrogen bond O10-H···O13 2.21 Å | 0.04 |
| 3 | C5-C6-C7-C8 102°; C6-C7-C8-N9 71°; C7-C8-N9-H20 70°; C7-C8-O10-H22 166°; C7-C8-C11-C12 -85°; hydrogen bond O10-H···O13 2.19 Å | 0.91 |
| 4 | C5-C6-C7-C8 101°; C6-C7-C8-N9 -52°; C7-C8-N9-H20 -75°; C7-C8-O10-H22 -162°; C7-C8-C11-C12 154° | 1.53 |

### N#Cc1ccc(C[C@@](N)(O)S)cc1

| conformer | shape | energy above the lowest (kcal/mol) |
| --- | --- | --- |
| 1 | C5-C6-C7-C8 99°; C6-C7-C8-N9 -58°; C7-C8-N9-H18 60°; C7-C8-O10-H20 176°; C7-C8-S11-H21 -74° | 0.00 |
| 2 | C5-C6-C7-C8 -107°; C6-C7-C8-N9 176°; C7-C8-N9-H18 -62°; C7-C8-O10-H20 -180°; C7-C8-S11-H21 -48° | 0.61 |
| 3 | C5-C6-C7-C8 99°; C6-C7-C8-N9 -54°; C7-C8-N9-H18 50°; C7-C8-O10-H20 -166°; C7-C8-S11-H21 176° | 0.82 |
| 4 | C5-C6-C7-C8 91°; C6-C7-C8-N9 53°; C7-C8-N9-H18 55°; C7-C8-O10-H20 -177°; C7-C8-S11-H21 167° | 1.60 |
| 5 | C5-C6-C7-C8 95°; C6-C7-C8-N9 58°; C7-C8-N9-H18 -70°; C7-C8-O10-H20 76°; C7-C8-S11-H21 -177° | 1.86 |

### NC(=O)[C@@](N)(O)CC(F)(F)F

| conformer | shape | energy above the lowest (kcal/mol) |
| --- | --- | --- |
| 1 | H12-N1-C2-O3 4°; N1-C2-C4-N5 34°; C2-C4-N5-H14 72°; C2-C4-O6-H16 22°; C2-C4-C7-C8 -168°; hydrogen bond O6-H···O3 2.03 Å | 0.00 |
| 2 | H12-N1-C2-O3 -8°; N1-C2-C4-N5 17°; C2-C4-N5-H14 75°; C2-C4-O6-H16 28°; C2-C4-C7-C8 75°; hydrogen bond O6-H···O3 2.08 Å | 0.02 |
| 3 | H12-N1-C2-O3 -3°; N1-C2-C4-N5 -138°; C2-C4-N5-H14 -32°; C2-C4-O6-H16 -94°; C2-C4-C7-C8 -175° | 1.36 |
| 4 | H12-N1-C2-O3 8°; N1-C2-C4-N5 -127°; C2-C4-N5-H14 -36°; C2-C4-O6-H16 -88°; C2-C4-C7-C8 -64° | 1.83 |

### NC(=O)[C@@](N)(O)C[C@H]1CO1

| conformer | shape | energy above the lowest (kcal/mol) |
| --- | --- | --- |
| 1 | H11-N1-C2-O3 5°; N1-C2-C4-N5 34°; C2-C4-N5-H13 80°; C2-C4-O6-H15 19°; C2-C4-C7-C8 -171°; hydrogen bond N5-H···O10 2.17 Å; hydrogen bond O6-H···O3 2.01 Å | 0.00 |
| 2 | H11-N1-C2-O3 7°; N1-C2-C4-N5 41°; C2-C4-N5-H13 -172°; C2-C4-O6-H15 13°; C2-C4-C7-C8 -61°; hydrogen bond O6-H···O3 1.98 Å | 1.70 |
| 3 | H11-N1-C2-O3 -6°; N1-C2-C4-N5 -142°; C2-C4-N5-H13 -145°; C2-C4-O6-H15 -98°; C2-C4-C7-C8 -180°; hydrogen bond N5-H···O10 2.17 Å; hydrogen bond N5-H···O3 2.23 Å | 1.85 |
| 4 | H11-N1-C2-O3 5°; N1-C2-C4-N5 106°; C2-C4-N5-H13 50°; C2-C4-O6-H15 -35°; C2-C4-C7-C8 76°; hydrogen bond N1-H···O10 1.87 Å; hydrogen bond O6-H···O3 2.11 Å | 1.91 |

### NC(=O)[C@@](N)(O)COc1ccccc1

| conformer | shape | energy above the lowest (kcal/mol) |
| --- | --- | --- |
| 1 | H15-N1-C2-O3 -175°; N1-C2-C4-N5 35°; C2-C4-N5-H17 -173°; C2-C4-O6-H19 16°; C2-C4-C7-O8 65°; hydrogen bond O6-H···O3 1.98 Å | 0.00 |
| 2 | H15-N1-C2-O3 5°; N1-C2-C4-N5 32°; C2-C4-N5-H17 -166°; C2-C4-O6-H19 22°; C2-C4-C7-O8 175°; hydrogen bond O6-H···O3 2.04 Å | 0.08 |
| 3 | H15-N1-C2-O3 5°; N1-C2-C4-N5 35°; C2-C4-N5-H17 -165°; C2-C4-O6-H19 17°; C2-C4-C7-O8 169°; hydrogen bond O6-H···O3 1.99 Å | 0.92 |
| 4 | H15-N1-C2-O3 165°; N1-C2-C4-N5 44°; C2-C4-N5-H17 69°; C2-C4-O6-H19 18°; C2-C4-C7-O8 -55°; hydrogen bond O6-H···O3 2.00 Å | 1.06 |

### NC(=O)[C@@](N)(O)C[SiH3]

| conformer | shape | energy above the lowest (kcal/mol) |
| --- | --- | --- |
| 1 | H9-N1-C2-O3 171°; N1-C2-C4-N5 35°; C2-C4-N5-H11 -170°; C2-C4-O6-H13 22°; C2-C4-C7-Si8 -162°; hydrogen bond O6-H···O3 2.02 Å | 0.00 |
| 2 | H9-N1-C2-O3 172°; N1-C2-C4-N5 33°; C2-C4-N5-H11 -167°; C2-C4-O6-H13 23°; C2-C4-C7-Si8 -53°; hydrogen bond O6-H···O3 2.04 Å | 0.49 |
| 3 | H9-N1-C2-O3 175°; N1-C2-C4-N5 26°; C2-C4-N5-H11 77°; C2-C4-O6-H13 29°; C2-C4-C7-Si8 62°; hydrogen bond O6-H···O3 2.10 Å | 1.08 |